Reaction enthalpies from bond strengths (calculated, isolated molecules, 298.15 K, bond dissociation enthalpies in kJ/mol, ±2 kJ/mol):

CC(C)c1c[nH]c(C(C)(C)C)n1 + N -> CC(C)N + CC(C)(C)c1ncc[nH]1: ΔH 48.7 kJ/mol
  broken: C-C in CC(C)c1c[nH]c(C(C)(C)C)n1 450.7, N-H in N 448.6
  formed: C-N in CC(C)N 359.6, C-H in CC(C)(C)c1ncc[nH]1 491.0

CC(C)c1c[nH]c(C2CC2)n1 + ClCl -> Cl + CC(C)c1c[nH]c(C2CC2Cl)n1: ΔH -118.7 kJ/mol
  broken: H-C in CC(C)c1c[nH]c(C2CC2)n1 460.2, Cl-Cl in ClCl 242.0
  formed: H-Cl in Cl 431.1, C-Cl in CC(C)c1c[nH]c(C2CC2Cl)n1 389.8